Reaction thermochemistry (computed, gas phase, 298.15 K, ±0.8 kcal/mol)

reaction	ΔH (kcal/mol)
CC(C)(C)C1C(=O)NC1OC(F)(F)F + chlorine (ClCl) → CC(C)(C)C1(Cl)C(=O)NC1OC(F)(F)F + hydrogen chloride (Cl)	-24.7
CC(C)(C)C1C(=O)NC1OC(F)(F)F + methane (C) → isobutane (CC(C)C) + CC1C(=O)NC1OC(F)(F)F	6.0
CC(C)(C)C1C(=O)NC1S(C)(=O)=O + chlorine (ClCl) → CC(C)(C)C1C(=O)NC1(Cl)S(C)(=O)=O + hydrogen chloride (Cl)	-25.6
CC(C)(C)C1C(=O)NC1S(C)(=O)=O + chlorine (ClCl) → CC(C)(C)C1(Cl)C(=O)NC1S(C)(=O)=O + hydrogen chloride (Cl)	-24.2
CC(C)(C)C1CC(=O)N1 + methane (C) → ethane (CC) + CC(C)C1CC(=O)N1	4.6
CC(C)(C)C1CC(=O)N1 + chlorine (ClCl) → CC(C)(C)C1NC(=O)C1Cl + hydrogen chloride (Cl)	-26.7